Electron affinities of radicals, calculated (gas phase, 298.15 K, machine-learned potential, ±2 kJ/mol):

radical	anion	electron affinity (kJ/mol)
[CH2]C(=O)CCCN(C)C	[CH2-]C(=O)CCCN(C)C	172
CC(=O)[CH]CCN(C)C	CC(=O)[CH-]CCN(C)C	170